Reaction enthalpies from bond strengths (computed, gas phase, 298.15 K, bond dissociation enthalpies in kcal/mol, from a machine-learned potential, ±0.5 kcal/mol)

C=CCCC(=O)CC#N + chloromethane (CCl) -> methane (C) + C=CC(Cl)CC(=O)CC#N; broken H-C in C=CCCC(=O)CC#N 85.0, C-Cl in chloromethane (CCl) 83.6; formed H-C in methane (C) 104.7, C-Cl in C=CC(Cl)CC(=O)CC#N 69.0; ΔH 168.6 - 173.7 = -5.1 kcal/mol